Calculated geometry and vibrations of CC(C)[C@H]1C[C@H](O)O[C@@H]2CC[C@H]21, C10H18O2 (gas phase, Å, at the energy minimum)

Frequencies (harmonic, cm-1): 87, 91, 143, 166, 211, 221, 253, 262, 303, 317, 354, 378, 395, 431, 443, 478, 536, 590, 664, 740, 765, 810, 867, 880, 914, 923, 932, 947, 967, 973, 1014, 1027, 1067, 1080, 1088, 1132, 1140, 1170, 1174, 1180, 1200, 1218, 1235, 1241, 1253, 1262, 1276, 1305, 1318, 1339, 1354, 1367, 1395, 1398, 1405, 1409, 1421, 1427, 1452, 1483, 1491, 1496, 1500, 1512, 1512, 1520, 2986, 2995, 3027, 3030, 3034, 3041, 3056, 3068, 3076, 3078, 3097, 3102, 3109, 3118, 3128, 3133, 3146, 3832
Zero-point energy: 170.1 kcal/mol
Entropy at 298.15 K (vibrations below 60 cm^-1 counted as 60): 437.4 J/(mol K)
Rotational constants (GHz): 1.261, 0.810, 0.578

30
CC(C)[C@H]1C[C@H](O)O[C@@H]2CC[C@H]21
C -0.492 -2.534 1.354
C 0.363 -1.319 1.005
C 1.823 -1.745 0.896
C -0.094 -0.652 -0.295
C -1.621 -0.378 -0.312
C -2.042 0.768 -1.230
O -1.633 0.430 -2.536
O -1.519 2.034 -0.846
C -0.327 1.855 -0.113
C 0.893 2.775 -0.190
C 1.722 1.481 0.082
C 0.545 0.708 -0.573
H -1.530 -2.270 1.551
H -0.478 -3.252 0.531
H -0.102 -3.036 2.239
H 0.267 -0.586 1.815
H 1.926 -2.523 0.137
H 2.184 -2.152 1.841
H 2.472 -0.918 0.614
H 0.141 -1.338 -1.114
H -1.958 -0.120 0.695
H -2.174 -1.264 -0.617
H -3.126 0.895 -1.204
H -1.858 1.173 -3.101
H -0.575 1.722 0.948
H 1.055 3.123 -1.209
H 0.966 3.602 0.511
H 2.701 1.400 -0.382
H 1.805 1.292 1.151
H 0.665 0.827 -1.650